## Calculated bond dissociation enthalpies of COC(C)CCC(C)C (gas phase, 298.15 K, ±0.5 kcal/mol)

| bond | radicals formed | bond dissociation enthalpy (kcal/mol) |
| --- | --- | --- |
| C-H | [CH2]C(CCC(C)C)OC + [H] | 101.9 |
| C-H | [CH2]C(C)CCC(C)OC + [H] | 101.7 |
| C-H | COC(C)C[CH]C(C)C + [H] | 99.4 |
| C-H | COC(C)[CH]CC(C)C + [H] | 99.0 |
| C-H | COC(C)CC[C](C)C + [H] | 96.7 |
| C-H | [CH2]OC(C)CCC(C)C + [H] | 95.1 |
| C-H | CO[C](C)CCC(C)C + [H] | 94.8 |
| C-C | [CH2]C(C)OC + [CH2]C(C)C | 90.0 |
| C-C | C[CH]CCC(C)OC + [CH3] | 88.1 |
| C-C | [CH2]CC(C)OC + C[CH]C | 87.1 |
| C-O | C[O] + C[CH]CCC(C)C | 86.2 |
| C-C | CO[CH]CCC(C)C + [CH3] | 86.1 |
| C-C | C[CH]OC + [CH2]CC(C)C | 85.1 |
| C-O | [CH3] + CC(C)CCC(C)[O] | 83.8 |